# Computed proton affinities (gas phase, 298.15 K, from a machine-learned potential, ±0.6 kcal/mol)

## CP(C)C(Cc1ccc(C#N)cc1)N=O

| ion formed | atom | proton affinity (kcal/mol) |
| --- | --- | --- |
| C[PH+](C)C(Cc1ccc(C#N)cc1)N=O | P | 217.0 |
| CP(C)C(Cc1ccc(C#[NH+])cc1)N=O | N | 196.9 |

## Sc1ccc(-c2ccccc2)[nH]1

| ion formed | atom | proton affinity (kcal/mol) |
| --- | --- | --- |
| [SH2+]c1ccc(-c2ccccc2)[nH]1 | S | 188.7 |

## CC(C)C(N)C(=O)OCS(C)(=O)=O

| ion formed | atom | proton affinity (kcal/mol) |
| --- | --- | --- |
| CC(C)C([NH3+])C(=O)OCS(C)(=O)=O | N | 223.1 |
| CC(C)C(N)C(=O)OCS(C)(=O)=[OH+] | O | 197.7 |

## COC(=O)CC(=O)ON=CP(C)C

| ion formed | atom | proton affinity (kcal/mol) |
| --- | --- | --- |
| COC(=O)CC(=O)ON=C[PH+](C)C | P | 219.8 |
| COC(=O)CC(=O)O[NH+]=CP(C)C | N | 214.0 |
| COC(=O)CC(=[OH+])ON=CP(C)C | O | 213.7 |

## O=C(O)Cc1cc(=O)c2ccccc2o1

| ion formed | atom | proton affinity (kcal/mol) |
| --- | --- | --- |
| O=c1cc(CC(O)=[OH+])oc2ccccc12 | O | 193.0 |

## CS(=O)(=O)N1CCOC(C2CC2)C1

| ion formed | atom | proton affinity (kcal/mol) |
| --- | --- | --- |
| CS(=O)(=O)N1CC[OH+]C(C2CC2)C1 | O | 197.1 |

## OCc1cnccc1O

| ion formed | atom | proton affinity (kcal/mol) |
| --- | --- | --- |
| OCc1c[nH+]ccc1O | N | 230.3 |
| Oc1ccncc1C[OH2+] | O | 191.1 |

## C#CCCCC#N

| ion formed | atom | proton affinity (kcal/mol) |
| --- | --- | --- |
| C#CCCCC#[NH+] | N | 191.6 |